# Computed bond strengths (isolated molecules, 298.15 K, some bonds left out, ±1.8 kJ/mol)

## C=C(C)CON=O

bond,radicals formed,bond dissociation enthalpy (kJ/mol)
N-O,C=C(C)C[O] + [N]=O,174.0
C-O,[CH2]C(=C)C + [O]N=O,194.4
C-H,C=C(C)[CH]ON=O + [H],353.2
C-H,[CH2]C(=C)CON=O + [H],374.6
C-C,C=[C]C + [CH2]ON=O,402.9
C-C,C=[C]CON=O + [CH3],422.8
C-H,[CH]=C(C)CON=O + [H],470.7

## C=CCCON=O

bond,radicals formed,bond dissociation enthalpy (kJ/mol)
N-O,C=CCC[O] + [N]=O,173.6
C-O,[CH2]CC=C + [O]N=O,252.0
C-C,[CH2]C=C + [CH2]ON=O,306.1
C-H,C=C[CH]CON=O + [H],363.2
C-C,[CH]=C + [CH2]CON=O,423.0
C-H,C=[C]CCON=O + [H],452.6
C-H,[CH]=CCCON=O + [H],465.4

## CC(=O)OCON=O

bond,radicals formed,bond dissociation enthalpy (kJ/mol)
N-O,CC(=O)OC[O] + [N]=O,162.1
C-O,[CH2]OC(C)=O + [O]N=O,256.6
C-O,CC([O])=O + [CH2]ON=O,371.2
C-C,[CH3] + O=[C]OCON=O,399.2
C-O,C[C]=O + [O]CON=O,406.9
C-H,[CH2]C(=O)OCON=O + [H],412.4